Computed isomers (gas phase, 298.15 K)

C20H28ClNO (±1.4 kJ/mol)

isomer,enthalpy above the lowest of these (kJ/mol)
CC[C@H]1[C@H](Cl)C[C@H]2CCCC[C@]21N(C)c1cccc(C(C)=O)c1,0.0
CC[C@H]1[C@H](Cl)C[C@@H]2CCCC[C@@]21N(C)c1cccc(C(C)=O)c1,9.3
CC[C@H]1[C@H](Cl)C[C@@H]2CCCC[C@]21N(C)c1cccc(C(C)=O)c1,31.5
CC[C@H]1[C@H](Cl)C[C@H]2CCCC[C@@]21N(C)c1cccc(C(C)=O)c1,36.3

C13H18NPS (±3 kJ/mol)

isomer,enthalpy above the lowest of these (kJ/mol)
C=C[C@]1(P(C)C)CCCSc2cnccc21,0.0
C=C[C@H](S/C=C/P(C)C)c1ccc(N)cc1,14.8

C8H14OSi (±0.8 kJ/mol)

isomer,enthalpy above the lowest of these (kJ/mol)
OCC/C=C/C=C/C=C/[SiH3],0.0
OCC/C=C/C=C\C=C\[SiH3],6.6
OCC/C=C/C=C/C=C\[SiH3],10.7
OCC/C=C/C=C\C=C/[SiH3],13.7